Computed enthalpies of isomers (isolated molecules, 298.15 K, ±0.2 kcal/mol):

**C12H20O**

isomer	enthalpy above the lowest of these (kcal/mol)
CC(C)[C@H]1C[C@H](C2CC2)CCC1=O	0.6
CC(C)[C@H]1C[C@@H](C2CC2)CCC1=O	0.0

**C8H17N**

isomer	enthalpy above the lowest of these (kcal/mol)
CC(C)(C)/C=C\CCN	4.0
CC(C)(C)/C=C/CCN	0.0